Conformers (calculated, isolated molecules, atoms numbered as in the SMILES, hydrogens last, ±0.1 kcal/mol)

**NC[C@@H]1NC(=O)[C@H]1c1ccc(Cl)cc1**

conformer: shape | ΔE (kcal/mol)
1: H15-N1-C2-C3 -72°; N1-C2-C3-N4 -63°; C5-C7-C8-C9 51° | 0.00
2: H15-N1-C2-C3 -72°; N1-C2-C3-N4 -65°; C5-C7-C8-C9 160° | 0.01
3: H15-N1-C2-C3 -75°; N1-C2-C3-N4 172°; C5-C7-C8-C9 -40° | 0.02
4: H15-N1-C2-C3 -166°; N1-C2-C3-N4 -65°; C5-C7-C8-C9 172° | 0.69
5: H15-N1-C2-C3 -57°; N1-C2-C3-N4 173°; C5-C7-C8-C9 34° | 1.03

**Oc1cccc2cc(S)[nH]c12**

1: H12-O1-C2-C3 0°; C7-C8-S9-H17 -102° | 0.00
2: H12-O1-C2-C3 -143°; C7-C8-S9-H17 107° | 3.15